Geometry, calculated (gas phase, Å, at the energy minimum)

Nc1ccc(-c2ccc([N+](=O)[O-])s2)cc1, C10H8N2O2S

23
Nc1ccc(-c2ccc([N+](=O)[O-])s2)cc1 C10H8N2O2S
N -2.018 3.245 -2.529
C -1.374 2.267 -1.781
C -1.657 0.913 -1.982
C -1.055 -0.056 -1.197
C -0.156 0.289 -0.185
C 0.497 -0.726 0.641
C 1.722 -0.646 1.268
C 2.057 -1.812 1.988
C 1.067 -2.748 1.887
N 1.071 -4.051 2.480
O 0.093 -4.761 2.271
O 2.044 -4.366 3.153
S -0.269 -2.241 0.945
C 0.116 1.646 0.018
C -0.480 2.619 -0.766
H -2.360 2.940 -3.424
H -1.531 4.123 -2.590
H -2.349 0.622 -2.762
H -1.273 -1.099 -1.390
H 2.368 0.214 1.182
H 2.967 -1.979 2.541
H 0.786 1.944 0.812
H -0.265 3.664 -0.583

Rotational constants (GHz): 2.153, 0.231, 0.211

FC(F)c1cccc(CCl)c1, C8H7ClF2

18
FC(F)c1cccc(CCl)c1 C8H7ClF2
F 1.266 2.726 -1.121
C 0.693 1.744 -1.864
F -0.243 2.329 -2.656
C 0.063 0.711 -0.977
C -1.043 -0.007 -1.423
C -1.597 -0.991 -0.613
C -1.045 -1.261 0.633
C 0.063 -0.547 1.082
C 0.666 -0.842 2.417
Cl 1.978 -2.062 2.275
C 0.615 0.440 0.269
H 1.465 1.339 -2.518
H -1.474 0.214 -2.388
H -2.461 -1.544 -0.953
H -1.474 -2.030 1.262
H -0.063 -1.260 3.103
H 1.119 0.040 2.857
H 1.471 1.004 0.613

Rotational constants (GHz): 1.753, 0.498, 0.412

C[C@@]1(Nc2ncc([Si](C)(C)C)[nH]2)[C@@H](B(O)O)C[C@H]2NCOC[C@@]21F, C14H26BFN4O3Si

50
C[C@@]1(Nc2ncc([Si](C)(C)C)[nH]2)[C@@H](B(O)O)C[C@H]2NCOC[C@@]21F C14H26BFN4O3Si
C 0.263 2.832 0.017
C -0.527 1.724 -0.669
N 0.306 0.507 -0.694
C 0.556 -0.173 0.485
N 0.214 0.166 1.709
C 0.740 -0.827 2.517
C 1.395 -1.783 1.791
Si 2.228 -3.353 2.333
C 1.359 -4.810 1.552
C 4.013 -3.340 1.785
C 2.104 -3.419 4.189
N 1.258 -1.335 0.475
C -1.981 1.457 -0.090
B -2.342 2.281 1.217
O -3.337 3.217 1.148
O -1.707 2.073 2.393
C -2.965 1.628 -1.269
C -2.098 1.351 -2.482
N -2.599 1.706 -3.796
C -1.537 1.547 -4.757
O -0.350 2.279 -4.469
C 0.218 1.916 -3.222
C -0.821 2.101 -2.135
F -1.153 3.459 -2.140
H 1.152 3.068 -0.568
H -0.343 3.730 0.100
H 0.572 2.526 1.012
H 0.024 -0.137 -1.419
H 0.600 -0.794 3.584
H 1.835 -5.748 1.841
H 1.383 -4.752 0.463
H 0.313 -4.851 1.860
H 4.101 -3.251 0.700
H 4.555 -2.506 2.232
H 4.514 -4.265 2.077
H 2.605 -2.567 4.649
H 2.571 -4.327 4.570
H 1.063 -3.417 4.515
H 1.706 -1.726 -0.334
H -1.990 0.404 0.205
H -3.461 3.642 1.999
H -1.001 1.401 2.285
H -3.814 0.952 -1.196
H -3.348 2.647 -1.310
H -1.858 0.280 -2.512
H -2.901 2.674 -3.784
H -1.862 1.897 -5.732
H -1.292 0.479 -4.810
H 1.079 2.562 -3.064
H 0.559 0.875 -3.253

Rotational constants (GHz): 0.379, 0.115, 0.098

C[C@@]1(Nc2ncc([Si](C)(C)C)[nH]2)[C@@H](B(O)O)C[C@H]2NCOC[C@]21F, C14H26BFN4O3Si

50
C[C@@]1(Nc2ncc([Si](C)(C)C)[nH]2)[C@@H](B(O)O)C[C@H]2NCOC[C@]21F C14H26BFN4O3Si
C 1.196 0.092 0.891
C 0.036 -0.531 1.656
N -1.216 -0.315 0.909
C -1.245 -0.502 -0.471
N -1.454 -1.624 -1.130
C -1.440 -1.271 -2.460
C -1.215 0.076 -2.625
Si -1.049 1.107 -4.166
C -1.756 0.110 -5.571
C 0.750 1.496 -4.474
C -1.994 2.698 -3.920
N -1.101 0.539 -1.323
C 0.351 -2.005 2.054
B 1.046 -2.937 0.966
O 0.498 -3.329 -0.206
O 2.300 -3.406 1.261
C 1.182 -1.875 3.351
C 0.853 -0.510 3.981
N 2.053 0.303 4.170
C 1.757 1.698 4.285
O 1.038 2.222 3.173
C -0.245 1.633 3.106
C -0.176 0.117 3.037
F -1.435 -0.343 3.476
H 2.138 -0.095 1.400
H 1.080 1.169 0.779
H 1.266 -0.363 -0.098
H -1.963 -0.835 1.348
H -1.589 -2.008 -3.230
H -1.227 -0.837 -5.687
H -2.811 -0.109 -5.406
H -1.666 0.656 -6.511
H 1.326 0.582 -4.622
H 0.867 2.118 -5.363
H 1.189 2.033 -3.632
H -3.046 2.505 -3.709
H -1.588 3.282 -3.091
H -1.937 3.324 -4.812
H -0.993 1.492 -1.025
H -0.614 -2.456 2.308
H -0.343 -2.899 -0.453
H 2.617 -3.970 0.552
H 2.248 -1.923 3.130
H 0.975 -2.696 4.033
H 0.368 -0.614 4.953
H 2.705 0.152 3.413
H 2.679 2.269 4.342
H 1.165 1.858 5.194
H -0.751 2.028 2.226
H -0.830 1.896 3.994

Rotational constants (GHz): 0.372, 0.125, 0.109

O=C(O)[C@@]1([N+](=O)[O-])CCCNC1, C6H10N2O4

22
O=C(O)[C@@]1([N+](=O)[O-])CCCNC1 C6H10N2O4
O -0.168 -2.914 -0.613
C 0.336 -1.895 -0.236
O 1.303 -1.853 0.675
C -0.156 -0.524 -0.749
N -0.594 -0.770 -2.178
O 0.303 -0.968 -2.982
O -1.782 -0.748 -2.433
C -1.338 -0.039 0.087
C -0.873 0.407 1.473
C 0.264 1.411 1.369
N 1.351 0.821 0.580
C 0.934 0.550 -0.795
H 1.534 -0.906 0.852
H -2.086 -0.825 0.151
H -1.792 0.803 -0.438
H -0.543 -0.453 2.058
H -1.711 0.856 2.003
H -0.100 2.335 0.903
H 0.652 1.657 2.356
H 2.162 1.423 0.579
H 0.521 1.438 -1.290
H 1.785 0.194 -1.371

Rotational constants (GHz): 1.402, 0.862, 0.763